# Tautomers, calculated (gas phase, 298.15 K, from a machine-learned potential, ±1.7 kJ/mol)

| tautomer A | tautomer B | ΔH (A to B) (kJ/mol) | ΔG (A to B) (kJ/mol) |
| --- | --- | --- | --- |
| O=C(O)C(=O)C[N+](=O)[O-] | O=C(O)C(O)=C[N+](=O)[O-] | -3.0 | 1.3 |
| O=C(O)C(=O)C[N+](=O)[O-] | O=C(O)C(=O)C=[N+]([O-])O | 8.0 | 13.9 |
| O=C(O)C(=O)C[N+](=O)[O-] | O=C(O)C(O)=C=[N+]([O-])O | 165.3 | 164.9 |